Calculated enthalpies of isomers (isolated molecules, 298.15 K):

C10H10N8O2S (±0.9 kcal/mol):

isomer	enthalpy above the lowest of these (kcal/mol)
N#Cc1ncnc([C@H](NC(=O)CCO)Sc2c[nH]nn2)n1	0.0
NS(=O)(=O)c1ccc(NCc2nn[nH]n2)c2nccnc12	0.1

C15H19F (±0.7 kcal/mol):

isomer	enthalpy above the lowest of these (kcal/mol)
C=CC[C@@H]1CC[C@@H](c2ccc(F)cc2)CC1	0.0
Fc1ccc([C@@H]2CC[C@@H](C3CC3)CC2)cc1	5.8
C=C[C@H](CC)C[C@@H](C=C)c1ccc(F)cc1	19.8
C=C[C@H](CF)C[C@@H](C=C)c1ccc(C)cc1	19.8
C=C[C@H](CF)C[C@H](C=C)Cc1ccccc1	21.6

C7H8FNO (±0.2 kcal/mol):

isomer	enthalpy above the lowest of these (kcal/mol)
C=C(CF)CO/C=C/C#N	0.0
C=C(CF)CO/C=C\C#N	0.3

C12H16BrN2O2P (±0.3 kcal/mol):

isomer	enthalpy above the lowest of these (kcal/mol)
C[P@](CBr)[C@H]1Cc2cnc(CO)cc2[C@@H]1/C=N/O	0.0
C[P@](CBr)[C@H]1Cc2cnc(CO)cc2[C@@H]1/C=N\O	0.5
C[P@](CBr)[C@H]1Cc2cnc(CO)cc2[C@H]1/C=N/O	1.2
C[P@](CBr)[C@H]1Cc2cnc(CO)cc2[C@H]1/C=N\O	1.7

C5H6BrFO2 (±0.4 kcal/mol):

isomer	enthalpy above the lowest of these (kcal/mol)
O=C1OC[C@H](CF)[C@H]1Br	0.0
O=C(Br)/C=C/[C@H](O)CF	14.7

C11H22BF2NO3 (±0.3 kcal/mol):

isomer	enthalpy above the lowest of these (kcal/mol)
COC(F)(F)[C@]1(N(C)C)CCCC[C@@H]1CB(O)O	0.0
COC(F)(F)[C@]1(N(C)C)CCCC[C@H]1CB(O)O	0.7

C11H13NO (±0.2 kcal/mol):

isomer	enthalpy above the lowest of these (kcal/mol)
c1cc2c(cn1)O[C@H]1CC[C@H]1CC2	0.0
c1cc2c(cn1)O[C@H]1CC[C@@H]1CC2	0.0

C14H15F4N3O2 (±0.3 kcal/mol):

isomer	enthalpy above the lowest of these (kcal/mol)
NNc1ccccc1C(=O)/C=N/[C@H]1C[C@H](F)C[C@@H]1OC(F)(F)F	0.0
NNc1ccccc1C(=O)/C=N/[C@H]1C[C@@H](F)C[C@@H]1OC(F)(F)F	0.4
NNc1ccccc1C(=O)/C=N\[C@H]1C[C@H](F)C[C@@H]1OC(F)(F)F	2.3
NNc1ccccc1C(=O)/C=N\[C@H]1C[C@@H](F)C[C@H]1OC(F)(F)F	4.7